## Calculated tautomeric equilibria (isolated molecules, 298.15 K, ±0.016 to 0.04 eV)

| tautomer A | tautomer B | ΔH (A to B) (eV) | ΔG (A to B) (eV) | B at equilibrium (%) |
| --- | --- | --- | --- | --- |
| C=C(O)c1ncccc1C=O | CC(=O)c1ncccc1C=O | -0.392 | -0.435 | >99 |
| CC(=O)OCOC(O)=CN[N+](=O)[O-] | CC(=O)OCOC(=O)CN[N+](=O)[O-] | -1.046 | -1.010 | >99 |
| C=C(O)OCOC(O)=CN[N+](=O)[O-] | CC(=O)OCOC(=O)CN[N+](=O)[O-] | -2.153 | -2.188 | >99 |
| C=C(O)OCOC(=O)CN[N+](=O)[O-] | CC(=O)OCOC(=O)CN[N+](=O)[O-] | -1.155 | -1.168 | >99 |
| OC(=CBr)c1cccc(-c2ccccc2)c1 | O=C(CBr)c1cccc(-c2ccccc2)c1 | -0.336 | -0.334 | >99 |
| C=CCCC(C)=C(O)OC | C=CCCC(C)C(=O)OC | -1.210 | -1.182 | >99 |
| CNC(O)=CP(=O)(O)O | CNC(=O)CP(=O)(O)O | -0.631 | -0.644 | >99 |
| CN=C(O)CP(=O)(O)O | CNC(=O)CP(=O)(O)O | -0.663 | -0.682 | >99 |
| C=C(O)N=c1ncc(N=C(C)O)c[nH]1 | CC(=O)Nc1cnc(NC(C)=O)nc1 | -2.007 | -2.047 | >99 |
| C=C(O)Nc1cnc(NC(=C)O)nc1 | CC(=O)Nc1cnc(NC(C)=O)nc1 | -1.810 | -1.853 | >99 |
| C=C(O)Nc1cnc(N=C(C)O)nc1 | CC(=O)Nc1cnc(NC(C)=O)nc1 | -1.370 | -1.408 | >99 |
| CC(=O)Nc1ncc(N=C(C)O)cn1 | CC(=O)Nc1cnc(NC(C)=O)nc1 | -0.392 | -0.417 | >99 |
| C=C(O)OCC=Cc1cccc(Br)c1 | CC(=O)OCC=Cc1cccc(Br)c1 | -1.130 | -1.150 | >99 |
| C#CC(C=C)N=CCC=C | C#CC(C=C)NC=CC=C | -0.116 | -0.083 | 96 |
| CCOC(Oc1nnn(C#N)n1)=C(O)O | CCOC(Oc1nnn(C#N)n1)C(=O)O | -1.174 | -1.163 | >99 |
| C=C(O)NCC=CBr | CC(=O)NCC=CBr | -1.071 | -1.113 | >99 |
| CC(O)=NCC=CBr | CC(=O)NCC=CBr | -0.541 | -0.561 | >99 |
| O=C(N=C1C=CC=CC1C(=O)NC1CCCCN1)c1ncno1 | O=C(Nc1ccccc1C(=O)NC1CCCCN1)c1ncno1 | -1.562 | -1.555 | >99 |
| OC(=Nc1ccccc1C(O)=NC1CCCCN1)c1ncno1 | O=C(Nc1ccccc1C(=O)NC1CCCCN1)c1ncno1 | -1.112 | -1.126 | >99 |
| O=C(N=C1CC=CC=C1C(O)=NC1CCCCN1)c1ncno1 | O=C(Nc1ccccc1C(=O)NC1CCCCN1)c1ncno1 | -2.085 | -2.082 | >99 |
| O=C(Nc1ccccc1C(O)=NC1CCCCN1)c1ncno1 | O=C(Nc1ccccc1C(=O)NC1CCCCN1)c1ncno1 | -0.383 | -0.416 | >99 |